# Bonds broken and formed (calculated, isolated molecules, 298.15 K, bond dissociation enthalpies in kcal/mol, ±0.5 kcal/mol)

C1Cc2nnsc2CO1 + ClCl -> Cl + ClC1OCCc2nnsc21: ΔH -31.9 kcal/mol
  broken: H-C in C1Cc2nnsc2CO1 81.5, Cl-Cl in ClCl 57.8
  formed: H-Cl in Cl 103.0, C-Cl in ClC1OCCc2nnsc21 68.2